Distorted molecules: calculated positions (Å) and forces (eV/Å, ±0.009); atoms in the order of the SMILES, hydrogens last

## C#C[C@@H]1COC(=O)[C@@H]1CN

Energy above the relaxed shape: 0.238 eV

19
positions, forces
C -1.053 2.447 1.354 -1.606 1.348 2.022
C -0.416 1.830 0.568 1.439 -1.648 -1.908
C 0.365 1.058 -0.426 0.002 2.079 -0.652
C -0.476 0.570 -1.621 -0.231 -0.810 0.594
O 0.244 -0.564 -2.170 -0.201 0.588 0.604
C 1.064 -1.050 -1.224 0.756 -1.188 0.079
O 1.667 -2.089 -1.383 -0.398 0.899 0.267
C 1.068 -0.174 0.043 -0.543 -1.090 -0.199
C 0.305 -0.918 1.151 2.803 -1.226 0.224
N -0.953 -1.420 0.717 -0.864 -0.383 -0.166
H -1.653 2.946 2.103 0.457 -0.259 -0.579
H 1.147 1.762 -0.824 -0.670 -0.552 0.218
H -0.558 1.279 -2.399 -0.089 0.816 -0.745
H -1.469 0.231 -1.302 0.332 0.066 -0.030
H 2.091 0.021 0.328 0.192 -0.095 0.216
H 1.014 -1.734 1.515 -0.766 0.781 -0.375
H 0.214 -0.245 1.974 -0.390 0.503 0.513
H -0.829 -2.318 0.254 -0.107 0.232 0.101
H -1.536 -1.580 1.528 -0.117 -0.063 -0.185

## O/C(=C\[SiH3])Cc1ccc(C(F)(F)F)cc1

Energy above the relaxed shape: 0.367 eV

26
positions, forces
O -1.971 -1.558 -2.770 -0.901 -0.432 0.463
C -1.404 -1.055 -1.638 -0.050 0.266 -0.281
C -1.969 -1.032 -0.421 0.176 -0.118 0.458
Si -3.604 -1.781 0.019 -0.286 1.187 -0.522
C -0.076 -0.499 -2.038 -0.547 2.916 3.305
C 0.685 0.156 -0.838 -0.695 -0.883 -1.134
C 1.535 -0.637 -0.064 -0.054 0.581 0.182
C 2.211 -0.100 1.013 0.548 0.334 0.505
C 2.070 1.254 1.327 -0.542 0.654 0.045
C 2.731 1.873 2.551 0.098 -0.773 -1.431
F 3.888 1.270 2.806 0.411 -0.374 0.326
F 1.962 1.767 3.610 -0.580 -0.233 1.017
F 3.000 3.156 2.403 0.026 0.813 -0.300
C 1.206 2.056 0.575 -0.449 0.180 -0.616
C 0.505 1.497 -0.530 1.443 -0.234 1.546
H -2.851 -1.905 -2.523 0.518 0.146 -0.343
H -1.383 -0.565 0.387 -0.266 -0.261 -0.518
H -3.531 -2.789 1.033 0.157 -0.692 0.498
H -4.251 -2.323 -1.204 0.087 -0.108 0.035
H -4.524 -0.726 0.531 0.130 -0.155 -0.071
H 0.493 -1.255 -2.406 1.662 -2.129 -1.394
H -0.220 0.287 -2.755 -0.144 0.104 -0.690
H 1.686 -1.670 -0.284 -0.067 -0.510 -0.266
H 2.891 -0.710 1.604 -0.192 0.078 -0.136
H 1.070 3.129 0.815 0.169 -0.881 -0.136
H -0.116 2.115 -1.117 -0.655 0.523 -0.542